# Calculated conformers (gas phase, atoms numbered as in the SMILES, hydrogens last, from a machine-learned potential, ±0.4 kJ/mol)

## C[Si](C)(C)[C@H]1CCCC[C@@](O)(C[N+](=O)[O-])N1

conformer: shape, ΔE (kJ/mol)
1: C1-Si2-C5-C6 -179°; C9-C10-O11-H35 172°; C9-C10-C12-N13 172°; C10-C12-N13-O14 38°; hydrogen bond O11-H···O14 2.12 Å, 0.0
2: C1-Si2-C5-C6 -56°; C9-C10-O11-H35 75°; C9-C10-C12-N13 -55°; C10-C12-N13-O14 -55°; hydrogen bond O11-H···O14 2.00 Å, 5.5
3: C1-Si2-C5-C6 168°; C9-C10-O11-H35 169°; C9-C10-C12-N13 175°; C10-C12-N13-O14 -118°; hydrogen bond O11-H···O15 2.04 Å, 8.4
4: C1-Si2-C5-C6 -64°; C9-C10-O11-H35 -158°; C9-C10-C12-N13 55°; C10-C12-N13-O14 -110°; hydrogen bond N16-H···O15 2.15 Å, 10.9

## C[Si](C)(C)[C@H]1CCCC[C@H]1Br

1: C1-Si2-C5-C6 -164°; Si2 on C5 equatorial; Br11 on C10 axial, 0.0
2: C1-Si2-C5-C6 27°; Si2 on C5 axial; Br11 on C10 equatorial, 9.6
3: C1-Si2-C5-C6 -164°, 27.3

## C[Si](C)(C)[C@H]1CCCC[C@@H]1Br

1: C1-Si2-C5-C6 151°; Si2 on C5 equatorial; Br11 on C10 equatorial, 0.0
2: C1-Si2-C5-C6 45°; Si2 on C5 axial; Br11 on C10 axial, 3.9
3: C1-Si2-C5-C6 50°, 21.0
4: C1-Si2-C5-C6 -78°, 26.1
5: C1-Si2-C5-C6 -54°, 26.8

## C[Si](C)(C)[C@H]1CCCC[C@@H]1CCC1CCCCCC1

1: C1-Si2-C5-C6 -61°; C9-C10-C11-C12 179°; C10-C11-C12-C13 -50°; C11-C12-C13-C14 175°; Si2 on C5 axial; C11 on C10 axial, 0.0
2: C1-Si2-C5-C6 -83°; C9-C10-C11-C12 62°; C10-C11-C12-C13 172°; C11-C12-C13-C14 165°; Si2 on C5 axial; C11 on C10 axial, 3.9
3: C1-Si2-C5-C6 -56°; C9-C10-C11-C12 163°; C10-C11-C12-C13 180°; C11-C12-C13-C14 68°; Si2 on C5 axial; C11 on C10 axial, 5.6
4: C1-Si2-C5-C6 60°; C9-C10-C11-C12 169°; C10-C11-C12-C13 -169°; C11-C12-C13-C14 -51°; Si2 on C5 axial; C11 on C10 axial, 6.5
5: C1-Si2-C5-C6 -74°; C9-C10-C11-C12 57°; C10-C11-C12-C13 53°; C11-C12-C13-C14 -173°; Si2 on C5 axial; C11 on C10 axial, 10.0

## C[Si](C)(C)[C@H]1CCCC[C@H]2CC[C@]21C[C@H](O)B(O)O

1: C1-Si2-C5-C6 -82°; C12-C13-C14-C15 83°; C13-C14-C15-O16 -54°; C14-C15-O16-H46 63°; C14-C15-B17-O18 124°; hydrogen bond O18-H···O16 2.11 Å, 0.0
2: C1-Si2-C5-C6 35°; C12-C13-C14-C15 -69°; C13-C14-C15-O16 176°; C14-C15-O16-H46 162°; C14-C15-B17-O18 85°; hydrogen bond O18-H···O16 2.28 Å, 22.7
3: C1-Si2-C5-C6 -58°; C12-C13-C14-C15 -176°; C13-C14-C15-O16 -170°; C14-C15-O16-H46 52°; C14-C15-B17-O18 38°, 26.4
4: C1-Si2-C5-C6 -79°; C12-C13-C14-C15 -171°; C13-C14-C15-O16 -167°; C14-C15-O16-H46 173°; C14-C15-B17-O18 -98°; hydrogen bond O19-H···O16 2.26 Å, 28.2

## C[Si](C)(C)[C@H]1CCCC[C@H]2OCS[C@@]23CCC[C@H]13

1: C1-Si2-C5-C6 59°, 0.0
2: C1-Si2-C5-C6 163°, 10.8
3: C1-Si2-C5-C6 -90°, 11.4
4: C1-Si2-C5-C6 -59°, 18.1